Effects of one substituent, computed (gas phase, 298.15 K, ±2 kJ/mol)

Bond dissociation enthalpy:

substituent: molecule, product, bond dissociation enthalpy (kJ/mol)
hydroxymethyl: NC(=O)CNC(=O)CCO, NC(=O)CNC(=O)[CH]CO + [H], 407
isopropyl: CC(C)CC(=O)NCC(N)=O, CC(C)[CH]C(=O)NCC(N)=O + [H], 397
methoxy: COCC(=O)NCC(N)=O, CO[CH]C(=O)NCC(N)=O + [H], 372
tert-butyl: CC(C)(C)CC(=O)NCC(N)=O, CC(C)(C)[CH]C(=O)NCC(N)=O + [H], 399
acetoxy: CC(=O)OCC(=O)NCC(N)=O, CC(=O)O[CH]C(=O)NCC(N)=O + [H], 387
methoxycarbonyl: COC(=O)CC(=O)NCC(N)=O, COC(=O)[CH]C(=O)NCC(N)=O + [H], 388
acetyl: CC(=O)CC(=O)NCC(N)=O, CC(=O)[CH]C(=O)NCC(N)=O + [H], 381
carbamoyl: NC(=O)CNC(=O)CC(N)=O, NC(=O)[CH]C(=O)NCC(N)=O + [H], 389
phenyl: NC(=O)CNC(=O)Cc1ccccc1, NC(=O)CNC(=O)[CH]c1ccccc1 + [H], 373
chloro: NC(=O)CNC(=O)CCl, NC(=O)CNC(=O)[CH]Cl + [H], 389
methyl: CCC(=O)NCC(N)=O, C[CH]C(=O)NCC(N)=O + [H], 390
hydroxy: NC(=O)CNC(=O)CO, NC(=O)CNC(=O)[CH]O + [H], 354
bromo: NC(=O)CNC(=O)CBr, NC(=O)CNC(=O)[CH]Br + [H], 394
formyl: NC(=O)CNC(=O)CC=O, NC(=O)CNC(=O)[CH]C=O + [H], 378
acetamido: CC(=O)NCC(=O)NCC(N)=O, CC(=O)N[CH]C(=O)NCC(N)=O + [H], 356
ethyl: CCCC(=O)NCC(N)=O, CC[CH]C(=O)NCC(N)=O + [H], 395
phenoxy: NC(=O)CNC(=O)COc1ccccc1, NC(=O)CNC(=O)[CH]Oc1ccccc1 + [H], 381
ethynyl: C#CCC(=O)NCC(N)=O, C#C[CH]C(=O)NCC(N)=O + [H], 363
cyano: N#CCC(=O)NCC(N)=O, N#C[CH]C(=O)NCC(N)=O + [H], 383
aminomethyl: NCCC(=O)NCC(N)=O, NC[CH]C(=O)NCC(N)=O + [H], 402
carboxy: NC(=O)CNC(=O)CC(=O)O, NC(=O)CNC(=O)[CH]C(=O)O + [H], 389
4-methylphenyl: Cc1ccc(CC(=O)NCC(N)=O)cc1, Cc1ccc([CH]C(=O)NCC(N)=O)cc1 + [H], 371
H: CC(=O)NCC(N)=O, [CH2]C(=O)NCC(N)=O + [H], 412
mercapto: NC(=O)CNC(=O)CS, NC(=O)CNC(=O)[CH]S + [H], 378
dimethylamino: CN(C)CC(=O)NCC(N)=O, CN(C)[CH]C(=O)NCC(N)=O + [H], 360
4-cyanophenyl: N#Cc1ccc(CC(=O)NCC(N)=O)cc1, N#Cc1ccc([CH]C(=O)NCC(N)=O)cc1 + [H], 353
methylsulfonyl: CS(=O)(=O)CC(=O)NCC(N)=O, CS(=O)(=O)[CH]C(=O)NCC(N)=O + [H], 425
methylthio: CSCC(=O)NCC(N)=O, CS[CH]C(=O)NCC(N)=O + [H], 371
benzyl: NC(=O)CNC(=O)CCc1ccccc1, NC(=O)CNC(=O)[CH]Cc1ccccc1 + [H], 398
cyclopropyl: NC(=O)CNC(=O)CC1CC1, NC(=O)CNC(=O)[CH]C1CC1 + [H], 378
amino: NCC(=O)NCC(N)=O, N[CH]C(=O)NCC(N)=O + [H], 364
nitro: NC(=O)CNC(=O)C[N+](=O)[O-], NC(=O)CNC(=O)[CH][N+](=O)[O-] + [H], 402
trifluoromethyl: NC(=O)CNC(=O)CC(F)(F)F, NC(=O)CNC(=O)[CH]C(F)(F)F + [H], 419
vinyl: C=CCC(=O)NCC(N)=O, C=C[CH]C(=O)NCC(N)=O + [H], 345
fluoro: NC(=O)CNC(=O)CF, NC(=O)CNC(=O)[CH]F + [H], 399

substituent: molecule, product, bond dissociation enthalpy (kJ/mol)
carbamoyl: NC(=O)C(C=O)Cc1cccs1, NC(=O)C([CH]c1cccs1)C=O + [H], 359
aminomethyl: NCC(C=O)Cc1cccs1, NCC([CH]c1cccs1)C=O + [H], 358
4-cyanophenyl: N#Cc1ccc(C(C=O)Cc2cccs2)cc1, N#Cc1ccc(C([CH]c2cccs2)C=O)cc1 + [H], 366
4-nitrophenyl: O=CC(Cc1cccs1)c1ccc([N+](=O)[O-])cc1, O=CC([CH]c1cccs1)c1ccc([N+](=O)[O-])cc1 + [H], 366
H: O=CCCc1cccs1, O=CC[CH]c1cccs1 + [H], 355
acetyl: CC(=O)C(C=O)Cc1cccs1, CC(=O)C([CH]c1cccs1)C=O + [H], 357

Deprotonation enthalpy:

substituent: molecule, product, deprotonation enthalpy (kJ/mol)
nitro: O=C(CO)C[N+](=O)[O-], O=C([CH-][N+](=O)[O-])CO, 1346
carboxy: O=C(O)CC(=O)CO, O=C(O)[CH-]C(=O)CO, 1354
amino: NCC(=O)CO, N[CH-]C(=O)CO, 1491
4-(trifluoromethyl)phenyl: O=C(CO)Cc1ccc(C(F)(F)F)cc1, O=C([CH-]c1ccc(C(F)(F)F)cc1)CO, 1390
methylthio: CSCC(=O)CO, CS[CH-]C(=O)CO, 1452
isopropyl: CC(C)CC(=O)CO, CC(C)[CH-]C(=O)CO, 1494
methyl: CCC(=O)CO, C[CH-]C(=O)CO, 1503
cyclopropyl: O=C(CO)CC1CC1, O=C([CH-]C1CC1)CO, 1490
acetyl: CC(=O)CC(=O)CO, CC(=O)[CH-]C(=O)CO, 1390
dimethylphosphino: CP(C)CC(=O)CO, CP(C)[CH-]C(=O)CO, 1452
methoxy: COCC(=O)CO, CO[CH-]C(=O)CO, 1493
isopropenyl: C=C(C)CC(=O)CO, C=C(C)[CH-]C(=O)CO, 1447
methylsulfinyl: CS(=O)CC(=O)CO, CS(=O)[CH-]C(=O)CO, 1422
tert-butyl: CC(C)(C)CC(=O)CO, CC(C)(C)[CH-]C(=O)CO, 1487
methoxycarbonyl: COC(=O)CC(=O)CO, COC(=O)[CH-]C(=O)CO, 1394
silyl: O=C(CO)C[SiH3], O=C([CH-][SiH3])CO, 1445
methylsulfonyl: CS(=O)(=O)CC(=O)CO, CS(=O)(=O)[CH-]C(=O)CO, 1389
carbamoyl: NC(=O)CC(=O)CO, NC(=O)[CH-]C(=O)CO, 1393
bromo: O=C(CO)CBr, O=C([CH-]Br)CO, 1450
phenyl: O=C(CO)Cc1ccccc1, O=C([CH-]c1ccccc1)CO, 1429
oxiranyl: O=C(CO)CC1CO1, O=C([CH-]C1CO1)CO, 1457
cyano: N#CCC(=O)CO, N#C[CH-]C(=O)CO, 1372
dimethylamino: CN(C)CC(=O)CO, CN(C)[CH-]C(=O)CO, 1492
acetamido: CC(=O)NCC(=O)CO, CC(=O)N[CH-]C(=O)CO, 1443
H: CC(=O)CO, [CH2-]C(=O)CO, 1503
trifluoromethoxy: O=C(CO)COC(F)(F)F, O=C([CH-]OC(F)(F)F)CO, 1443
acetoxy: CC(=O)OCC(=O)CO, CC(=O)O[CH-]C(=O)CO, 1471
carboxymethyl: O=C(O)CCC(=O)CO, O=C(O)C[CH-]C(=O)CO, 1408
hydroxymethyl: O=C(CO)CCO, O=C([CH-]CO)CO, 1466
dihydroxyboryl: O=C(CO)CB(O)O, O=C([CH-]B(O)O)CO, 1416
propargyl: C#CCCC(=O)CO, C#CC[CH-]C(=O)CO, 1478
4-pyridyl: O=C(CO)Cc1ccncc1, O=C([CH-]c1ccncc1)CO, 1395
benzyl: O=C(CO)CCc1ccccc1, O=C([CH-]Cc1ccccc1)CO, 1476
chloro: O=C(CO)CCl, O=C([CH-]Cl)CO, 1454
aminomethyl: NCCC(=O)CO, NC[CH-]C(=O)CO, 1482
4-chlorophenyl: O=C(CO)Cc1ccc(Cl)cc1, O=C([CH-]c1ccc(Cl)cc1)CO, 1408
vinyl: C=CCC(=O)CO, C=C[CH-]C(=O)CO, 1439
mercapto: O=C(CO)CS, O=C([CH-]S)CO, 1446
4-cyanophenyl: N#Cc1ccc(CC(=O)CO)cc1, N#Cc1ccc([CH-]C(=O)CO)cc1, 1373
4-fluorophenyl: O=C(CO)Cc1ccc(F)cc1, O=C([CH-]c1ccc(F)cc1)CO, 1420